# Conformers, calculated (isolated molecules, atoms numbered as in the SMILES, hydrogens last, machine-learned potential, ±0.1 kcal/mol)

## C(=C/[C@H]1CCc2ccccc21)/c1ccccn1

conformer	shape	energy above the lowest (kcal/mol)
1	C1-C2-C3-C4 145°; C2-C1-C12-C13 -163°	0.00
2	C1-C2-C3-C4 117°; C2-C1-C12-C13 -42°	1.06
3	C1-C2-C3-C4 96°; C2-C1-C12-C13 165°	1.12
4	C1-C2-C3-C4 109°; C2-C1-C12-C13 -37°	1.86
5	C1-C2-C3-C4 126°; C2-C1-C12-C13 40°	2.27

## C(=C\[C@H]1CCc2ccccc21)/c1ccccn1

conformer	shape	energy above the lowest (kcal/mol)
1	C1-C2-C3-C4 121°; C2-C1-C12-C13 180°	0.00
2	C1-C2-C3-C4 -111°; C2-C1-C12-C13 -180°	0.33
3	C1-C2-C3-C4 124°; C2-C1-C12-C13 -8°	0.60
4	C1-C2-C3-C4 126°; C2-C1-C12-C13 10°	0.63
5	C1-C2-C3-C4 125°; C2-C1-C12-C13 179°	0.90

## C[Si](C)(C)/C=C\C(=O)OCCc1ccccc1

conformer	shape	energy above the lowest (kcal/mol)
1	C1-Si2-C5-C6 -65°; C5-C6-C7-O8 2°; C6-C7-O9-C10 179°; C7-O9-C10-C11 -82°; O9-C10-C11-C12 -180°	0.00
2	C1-Si2-C5-C6 -176°; C5-C6-C7-O8 -7°; C6-C7-O9-C10 -176°; C7-O9-C10-C11 73°; O9-C10-C11-C12 49°	0.25
3	C1-Si2-C5-C6 -59°; C5-C6-C7-O8 -8°; C6-C7-O9-C10 -177°; C7-O9-C10-C11 74°; O9-C10-C11-C12 53°	0.25
4	C1-Si2-C5-C6 63°; C5-C6-C7-O8 0°; C6-C7-O9-C10 180°; C7-O9-C10-C11 -180°; O9-C10-C11-C12 180°	0.52

## O=CCC(=O)C(=O)Cc1ccc([N+](=O)[O-])cc1

conformer	shape	energy above the lowest (kcal/mol)
1	O1-C2-C3-C4 4°; C2-C3-C4-O5 -114°; C3-C4-C6-O7 21°; C4-C6-C8-C9 75°; C6-C8-C9-C10 -98°	0.00
2	O1-C2-C3-C4 5°; C2-C3-C4-O5 -110°; C3-C4-C6-O7 13°; C4-C6-C8-C9 -87°; C6-C8-C9-C10 -80°	0.40
3	O1-C2-C3-C4 0°; C2-C3-C4-O5 116°; C3-C4-C6-O7 -29°; C4-C6-C8-C9 177°; C6-C8-C9-C10 -101°	0.40
4	O1-C2-C3-C4 -1°; C2-C3-C4-O5 115°; C3-C4-C6-O7 -28°; C4-C6-C8-C9 177°; C6-C8-C9-C10 -89°	0.46

## NC(=O)CC(=O)SCS

conformer	shape	energy above the lowest (kcal/mol)
1	H10-N1-C2-O3 -7°; N1-C2-C4-C5 -42°; C2-C4-C5-O6 51°; C4-C5-S7-C8 -178°; C5-S7-C8-S9 77°; hydrogen bond N1-H···O6 2.07 Å	0.00
2	H10-N1-C2-O3 -170°; N1-C2-C4-C5 -44°; C2-C4-C5-O6 53°; C4-C5-S7-C8 -178°; C5-S7-C8-S9 -78°; hydrogen bond N1-H···O6 2.08 Å	0.15
3	H10-N1-C2-O3 -169°; N1-C2-C4-C5 -45°; C2-C4-C5-O6 52°; C4-C5-S7-C8 -180°; C5-S7-C8-S9 -179°; hydrogen bond N1-H···O6 2.08 Å	1.57

## FC(F)(F)[C@H](c1nncs1)[C@H]1CCNC1

conformer	shape	energy above the lowest (kcal/mol)
1	F1-C2-C5-C6 -170°; C2-C5-C6-N7 119°; C2-C5-C11-C12 179°	0.00
2	F1-C2-C5-C6 70°; C2-C5-C6-N7 121°; C2-C5-C11-C12 180°	0.25
3	F1-C2-C5-C6 63°; C2-C5-C6-N7 133°; C2-C5-C11-C12 65°	0.54
4	F1-C2-C5-C6 -64°; C2-C5-C6-N7 -122°; C2-C5-C11-C12 62°	1.18
5	F1-C2-C5-C6 -169°; C2-C5-C6-N7 -85°; C2-C5-C11-C12 -179°	1.50